# Bond dissociation enthalpy by substituent (computed, gas phase, 298.15 K, ±0.5 kcal/mol)

substituent	molecule	product	bond dissociation enthalpy (kcal/mol)
vinyl	C=CCOCO	C=C[CH]OCO + [H]	81.2
acetyl	CC(=O)COCO	CC(=O)[CH]OCO + [H]	81.9
ethynyl	C#CCOCO	C#C[CH]OCO + [H]	84.6
methoxycarbonyl	COC(=O)COCO	COC(=O)[CH]OCO + [H]	86.1
carbamoyl	NC(=O)COCO	NC(=O)[CH]OCO + [H]	87.4
nitro	O=[N+]([O-])COCO	O=[N+]([O-])[CH]OCO + [H]	92.0
methylthio	CSCOCO	CS[CH]OCO + [H]	94.0
cyclopropyl	OCOCC1CC1	OCO[CH]C1CC1 + [H]	95.5
chloro	OCOCCl	OCO[CH]Cl + [H]	97.1
bromo	OCOCBr	OCO[CH]Br + [H]	97.6
acetamido	CC(=O)NCOCO	CC(=O)N[CH]OCO + [H]	98.7
fluoro	OCOCF	OCO[CH]F + [H]	99.6

substituent	molecule	product	bond dissociation enthalpy (kcal/mol)
aminomethyl	NCCCCCN[N+](=O)[O-]	NCCC[CH]CN[N+](=O)[O-] + [H]	96.1
acetoxy	CC(=O)OCCCCN[N+](=O)[O-]	CC(=O)OCC[CH]CN[N+](=O)[O-] + [H]	98.5
amino	NCCCCN[N+](=O)[O-]	NCC[CH]CN[N+](=O)[O-] + [H]	98.6
cyano	N#CCCCCN[N+](=O)[O-]	N#CCC[CH]CN[N+](=O)[O-] + [H]	98.8
methoxycarbonyl	COC(=O)CCCCN[N+](=O)[O-]	COC(=O)CC[CH]CN[N+](=O)[O-] + [H]	98.9
bromo	O=[N+]([O-])NCCCCBr	O=[N+]([O-])NC[CH]CCBr + [H]	99.2
H	CCCCN[N+](=O)[O-]	CC[CH]CN[N+](=O)[O-] + [H]	99.7
vinyl	C=CCCCCN[N+](=O)[O-]	C=CCC[CH]CN[N+](=O)[O-] + [H]	99.8